Proton affinities of NNc1cnsn1 (computed, gas phase, 298.15 K, machine-learned potential, ±1.8 kJ/mol)

ion formed: atom | proton affinity (kJ/mol)
- NNc1cns[nH+]1: N | 889.5
- NNc1c[nH+]sn1: N | 865.1
- [NH3+]Nc1cnsn1: N | 852.2
- N[NH2+]c1cnsn1: N | 824.5